## Deprotonation enthalpies of COC(=O)c1cnc(S(=O)(=O)c2cccc(S(C)(=O)=O)c2)nn1, calculated (gas phase, 298.15 K, ±3 kJ/mol)

ion formed	atom	deprotonation enthalpy (kJ/mol)
[CH2-]S(=O)(=O)c1cccc(S(=O)(=O)c2ncc(C(=O)OC)nn2)c1	C	1482